Acidities, computed (gas phase, 298.15 K, ±0.03 eV)

CC(=O)COc1cccc(Cc2ccccc2)c1:

ion formed,atom,deprotonation enthalpy (eV)
[CH2-]C(=O)COc1cccc(Cc2ccccc2)c1,C,15.431
CC(=O)[CH-]Oc1cccc(Cc2ccccc2)c1,C,15.617

CC(=O)COc1cccc(F)c1:

ion formed,atom,deprotonation enthalpy (eV)
CC(=O)[CH-]Oc1cccc(F)c1,C,15.399
[CH2-]C(=O)COc1cccc(F)c1,C,15.483

CC(=O)COc1cccc(N(C)C)c1:

ion formed,atom,deprotonation enthalpy (eV)
CC(=O)[CH-]Oc1cccc(N(C)C)c1,C,15.534
[CH2-]C(=O)COc1cccc(N(C)C)c1,C,15.561

CC(=O)COc1cccc(OC(C)=O)c1:

ion formed,atom,deprotonation enthalpy (eV)
CC(=O)[CH-]Oc1cccc(OC(C)=O)c1,C,15.447
[CH2-]C(=O)COc1cccc(OC(C)=O)c1,C,15.527
[CH2-]C(=O)Oc1cccc(OCC(C)=O)c1,C,15.555

CC(=O)COc1cccc(S)c1:

ion formed,atom,deprotonation enthalpy (eV)
CC(=O)COc1cccc([S-])c1,S,14.527
CC(=O)[CH-]Oc1cccc(S)c1,C,15.378
[CH2-]C(=O)COc1cccc(S)c1,C,15.451

CC(=O)COc1cccc([N+](=O)[O-])c1:

ion formed,atom,deprotonation enthalpy (eV)
CC(=O)[CH-]Oc1cccc([N+](=O)[O-])c1,C,15.094
[CH2-]C(=O)COc1cccc([N+](=O)[O-])c1,C,15.234

CC(=O)NCOc1cccc(C#N)c1:

ion formed,atom,deprotonation enthalpy (eV)
CC(=O)[N-]COc1cccc(C#N)c1,N,14.827
[CH2-]C(=O)NCOc1cccc(C#N)c1,C,15.588

CC(=O)NCOc1cccc(C(=O)O)c1:

ion formed,atom,deprotonation enthalpy (eV)
CC(=O)NCOc1cccc(C(=O)[O-])c1,O,14.514
CC(=O)[N-]COc1cccc(C(=O)O)c1,N,14.994
[CH2-]C(=O)NCOc1cccc(C(=O)O)c1,C,15.912